Calculated effects of one substituent (isolated molecules, 298.15 K, from a machine-learned potential, ±2 kJ/mol)

Bond dissociation enthalpy:

| substituent | molecule | product | bond dissociation enthalpy (kJ/mol) |
| --- | --- | --- | --- |
| bromo | COC(=O)c1ccc(Br)s1 | COC(=O)c1[c]cc(Br)s1 + [H] | 488 |
| cyano | COC(=O)c1ccc(C#N)s1 | COC(=O)c1[c]cc(C#N)s1 + [H] | 492 |
| mercapto | COC(=O)c1ccc(S)s1 | COC(=O)c1[c]cc(S)s1 + [H] | 488 |
| hydroxy | COC(=O)c1ccc(O)s1 | COC(=O)c1[c]cc(O)s1 + [H] | 487 |
| methyl | COC(=O)c1ccc(C)s1 | COC(=O)c1[c]cc(C)s1 + [H] | 488 |
| trifluoromethyl | COC(=O)c1ccc(C(F)(F)F)s1 | COC(=O)c1[c]cc(C(F)(F)F)s1 + [H] | 492 |
| acetamido | COC(=O)c1ccc(NC(C)=O)s1 | COC(=O)c1[c]cc(NC(C)=O)s1 + [H] | 489 |
| acetyl | COC(=O)c1ccc(C(C)=O)s1 | COC(=O)c1[c]cc(C(C)=O)s1 + [H] | 490 |

Loss of hydrogen from the alcohol:

| substituent | molecule | product | reaction enthalpy (kJ/mol) |
| --- | --- | --- | --- |
| fluoro | COCC(F)CO | COCC(F)C=O + [H][H] | 88 |
| cyclopropyl | COCC(CO)C1CC1 | COCC(C=O)C1CC1 + [H][H] | 83 |
| methyl | COCC(C)CO | COCC(C)C=O + [H][H] | 79 |
| 4-fluorophenyl | COCC(CO)c1ccc(F)cc1 | COCC(C=O)c1ccc(F)cc1 + [H][H] | 80 |
| vinyl | C=CC(CO)COC | C=CC(C=O)COC + [H][H] | 82 |
| bromo | COCC(Br)CO | COCC(Br)C=O + [H][H] | 89 |
| 2-furyl | COCC(CO)c1ccco1 | COCC(C=O)c1ccco1 + [H][H] | 83 |
| hydroxymethyl | COCC(CO)CO | COCC(C=O)CO + [H][H] | 75 |

Proton affinity:

| substituent | molecule | product | proton affinity (kJ/mol) |
| --- | --- | --- | --- |
| amino | N#CCNC(=O)NCN | N#CCNC(=[OH+])NCN | 910 |
| ethynyl | C#CCNC(=O)NCC#N | C#CCNC(=[OH+])NCC#N | 879 |
| acetoxy | CC(=O)OCNC(=O)NCC#N | CC(=O)OCNC(=[OH+])NCC#N | 895 |
| acetyl | CC(=O)CNC(=O)NCC#N | CC(=O)CNC(=[OH+])NCC#N | 896 |
| ethyl | CCCNC(=O)NCC#N | CCCNC(=[OH+])NCC#N | 884 |
| chloro | N#CCNC(=O)NCCl | N#CCNC(=[OH+])NCCl | 853 |
| phenyl | N#CCNC(=O)NCc1ccccc1 | N#CCNC(=[OH+])NCc1ccccc1 | 900 |
| hydroxymethyl | N#CCNC(=O)NCCO | N#CCNC(=[OH+])NCCO | 913 |